Tautomeric equilibria (computed, gas phase, 298.15 K, ±0.4 kcal/mol)

| tautomer A | tautomer B | ΔH (A to B) (kcal/mol) | ΔG (A to B) (kcal/mol) |
| --- | --- | --- | --- |
| ON=CC1CC(Br)CS1 | O=NCC1CC(Br)CS1 | 16.2 | 15.9 |